Conformers (calculated, isolated molecules, atoms numbered as in the SMILES, hydrogens last, machine-learned potential, ±0.4 kJ/mol):

COB(O)c1nnc(Cl)c(F)n1:

conformer: shape | ΔE (kJ/mol)
- 1: C1-O2-B3-O4 0°; O2-B3-O4-H16 -180°; O2-B3-C5-N6 179°; hydrogen bond O4-H···N6 2.25 Å | 0.0
- 2: C1-O2-B3-O4 1°; O2-B3-O4-H16 0°; O2-B3-C5-N6 9° | 26.7

16
COB(O)c1nnc(Cl)c(F)n1 conformer 1, 0.0 kJ/mol
C 2.7159 -0.3668 -1.7770
O 1.4569 -0.5410 -1.1323
B 0.9512 0.4115 -0.3361
O 1.5795 1.5853 -0.0842
C -0.4601 0.1510 0.3487
N -0.8801 1.1394 1.1328
N -2.0551 1.0306 1.7654
C -2.7576 -0.0606 1.5830
Cl -4.2561 -0.2117 2.3862
C -2.2808 -1.0844 0.7411
F -3.0065 -2.1683 0.5707
N -1.1501 -0.9953 0.1270
H 3.1418 0.6092 -1.5600
H 2.5658 -0.4744 -2.8477
H 3.3883 -1.1470 -1.4300
H 1.0469 2.1225 0.5124

16
COB(O)c1nnc(Cl)c(F)n1 conformer 2, 26.7 kJ/mol
C -1.4974 -2.8262 0.2547
O -0.8461 -1.6894 -0.2873
B -0.4309 -0.6898 0.5181
O -0.5642 -0.6498 1.8674
C 0.2818 0.5544 -0.1622
N 0.2661 0.6244 -1.4902
N 0.8560 1.6652 -2.0922
C 1.4349 2.5795 -1.3513
Cl 2.1925 3.9010 -2.1254
C 1.4303 2.4666 0.0491
F 2.0176 3.3931 0.7788
N 0.8635 1.4758 0.6488
H -1.7159 -3.4998 -0.5669
H -2.4346 -2.5468 0.7382
H -0.8566 -3.3437 0.9707
H -0.9970 -1.4144 2.2497

COB(O)c1nnc[nH]1:

- 1: C1-O2-B3-O4 0°; O2-B3-O4-H13 179°; O2-B3-C5-N6 -180° | 0.0
- 2: C1-O2-B3-O4 -179°; O2-B3-O4-H13 0°; O2-B3-C5-N6 0° | 9.0

15
COB(O)c1nnc[nH]1 conformer 1, 0.0 kJ/mol
C 0.8700 1.3514 -2.3159
O 0.2561 0.9899 -1.0808
B 0.4510 -0.2404 -0.5571
O 1.2255 -1.1769 -1.1555
C -0.2481 -0.5773 0.7937
N -0.1257 -1.7396 1.3999
N -0.8666 -1.7026 2.5589
C -1.4150 -0.5156 2.6156
N -1.0605 0.2268 1.5375
H 1.1427 2.4006 -2.2543
H 1.7546 0.7490 -2.5050
H 0.1585 1.2115 -3.1268
H 1.2453 -1.9807 -0.6259
H -2.0590 -0.1642 3.4013
H -1.3289 1.1681 1.3145

15
COB(O)c1nnc[nH]1 conformer 2, 9.0 kJ/mol
C -1.5227 1.8527 -0.7582
O -0.7266 1.8098 0.4278
B 0.0639 0.7817 0.7766
O 0.7678 0.8494 1.9481
C 0.3004 -0.5453 -0.0156
N -0.1949 -0.9500 -1.1693
N 0.3210 -2.1936 -1.4484
C 1.1143 -2.5070 -0.4548
N 1.1379 -1.5153 0.4643
H -2.5693 1.8011 -0.4690
H -1.3342 2.8049 -1.2463
H -1.2850 1.0302 -1.4259
H 0.6022 1.6718 2.4139
H 1.6751 -3.4203 -0.3704
H 1.6501 -1.4701 1.3271

COB(O)n1cc(B(O)O)nn1:

- 1: C1-O2-B3-O4 1°; O2-B3-O4-H16 179°; O2-B3-N5-C6 1°; C6-C7-B8-O9 180°; C7-B8-O9-H18 0°; hydrogen bond O4-H···N12 2.27 Å | 0.0
- 2: C1-O2-B3-O4 -177°; O2-B3-O4-H16 1°; O2-B3-N5-C6 -176°; C6-C7-B8-O9 -1°; C7-B8-O9-H18 180° | 16.4
- 3: C1-O2-B3-O4 180°; O2-B3-O4-H16 0°; O2-B3-N5-C6 180°; C6-C7-B8-O9 180°; C7-B8-O9-H18 0° | 19.5
- 4: C1-O2-B3-O4 -1°; O2-B3-O4-H16 -180°; O2-B3-N5-C6 0°; C6-C7-B8-O9 1°; C7-B8-O9-H18 -179°; hydrogen bond O4-H···N12 2.25 Å | 28.1
- 5: C1-O2-B3-O4 0°; O2-B3-O4-H16 0°; O2-B3-N5-C6 -1°; C6-C7-B8-O9 -180°; C7-B8-O9-H18 0° | 28.6

19
COB(O)n1cc(B(O)O)nn1 conformer 1, 0.0 kJ/mol
C -3.6667 -1.1552 0.0857
O -2.3421 -0.6779 -0.1465
B -1.4229 -0.7600 0.8279
O -1.6466 -1.2897 2.0480
N -0.0826 -0.2307 0.5152
C 0.4240 0.3539 -0.5950
C 1.7315 0.6447 -0.2997
B 2.8825 1.3097 -1.1032
O 4.1050 1.4689 -0.5315
O 2.6567 1.7288 -2.3756
N 1.9586 0.2172 0.9916
N 0.8810 -0.3012 1.4728
H -4.2881 -0.3372 0.4427
H -3.6694 -1.9584 0.8180
H -4.0535 -1.5157 -0.8618
H -0.8479 -1.2541 2.5859
H -0.1709 0.5115 -1.4756
H 4.1111 1.1228 0.3656
H 3.4403 2.1227 -2.7647

19
COB(O)n1cc(B(O)O)nn1 conformer 2, 16.4 kJ/mol
C -1.5563 -0.7129 2.9395
O -1.5236 0.6511 2.5183
B -0.9569 1.1445 1.4088
O -0.9552 2.4815 1.1694
N -0.2915 0.3529 0.3600
C 0.3639 0.8183 -0.7353
C 0.7996 -0.2887 -1.4117
B 1.6144 -0.4927 -2.7181
O 2.0204 0.5874 -3.4349
O 1.9190 -1.7505 -3.1335
N 0.3820 -1.3895 -0.6916
N -0.2632 -1.0119 0.3568
H -0.5534 -1.1261 2.9836
H -2.1502 -1.3093 2.2544
H -2.0065 -0.7159 3.9268
H -1.3821 2.9651 1.8788
H 0.4599 1.8700 -0.9314
H 2.5175 0.3312 -4.2146
H 1.5620 -2.4044 -2.5254

19
COB(O)n1cc(B(O)O)nn1 conformer 3, 19.5 kJ/mol
C 0.4963 1.4249 -3.1424
O -0.6960 0.6995 -2.8410
B -1.0653 0.0919 -1.7072
O -2.2640 -0.5467 -1.6384
N -0.2997 0.0172 -0.4469
C -0.6882 -0.6040 0.6974
C 0.3321 -0.4222 1.5912
B 0.5508 -0.8605 3.0647
O 1.7008 -0.5262 3.7076
O -0.4102 -1.5771 3.7043
N 1.3066 0.3090 0.9441
N 0.9340 0.5695 -0.2605
H 0.2092 2.4405 -3.4014
H 1.1828 1.4310 -2.3046
H 0.9577 0.9537 -4.0058
H -2.7406 -0.4825 -2.4677
H -1.6331 -1.1086 0.7719
H 2.2818 -0.0228 3.1298
H -0.1548 -1.7866 4.6049

19
COB(O)n1cc(B(O)O)nn1 conformer 4, 28.1 kJ/mol
C -3.2069 -2.0735 -0.5423
O -2.0357 -1.2614 -0.4975
B -1.3438 -1.1394 0.6476
O -1.6808 -1.7338 1.8115
N -0.1425 -0.2908 0.6075
C 0.4368 0.4224 -0.3832
C 1.5394 1.0196 0.1766
B 2.5768 1.9557 -0.4947
O 2.3637 2.2441 -1.8154
O 3.6147 2.4257 0.2470
N 1.5800 0.6365 1.5025
N 0.5835 -0.1383 1.7534
H -3.9261 -1.5772 -1.1864
H -3.6290 -2.2087 0.4503
H -2.9545 -3.0437 -0.9638
H -1.0472 -1.5030 2.5008
H 0.0323 0.4486 -1.3783
H 3.0191 2.8139 -2.2179
H 4.2202 3.0036 -0.2177

COB(OB(O)O)c1sc(C(F)(F)F)nc1[C@@H](N)CO:

- 1: C1-O2-B3-O4 5°; O2-B3-O4-B5 -117°; B3-O4-B5-O6 -151°; O4-B5-O6-H24 -4°; O4-B5-O7-H25 179° | 0.0
- 2: C1-O2-B3-O4 -4°; O2-B3-O4-B5 155°; B3-O4-B5-O6 148°; O4-B5-O6-H24 173°; O4-B5-O7-H25 125°; hydrogen bond O7-H···N18 1.90 Å | 0.8
- 3: C1-O2-B3-O4 -173°; O2-B3-O4-B5 2°; B3-O4-B5-O6 -6°; O4-B5-O6-H24 2°; O4-B5-O7-H25 180°; hydrogen bond O6-H···O2 1.99 Å; hydrogen bond N18-H···O4 2.14 Å | 12.8

COB(O/C(=C\c1nnns1)CO)N(N)[C@@H]1O[C@](F)(OC)C[C@@H]1O:

- 1: C1-O2-B3-O4 -15°; O2-B3-O4-C5 142°; B3-O4-C5-C6 146°; C5-C6-C7-N8 -177°; O4-C5-C12-O13 -47°; hydrogen bond N15-H···O24 2.24 Å | 0.0
- 2: C1-O2-B3-O4 -10°; O2-B3-O4-C5 148°; B3-O4-C5-C6 130°; C5-C6-C7-N8 -177°; O4-C5-C12-O13 -179° | 8.6
- 3: C1-O2-B3-O4 6°; O2-B3-O4-C5 -54°; B3-O4-C5-C6 132°; C5-C6-C7-N8 -180°; O4-C5-C12-O13 51° | 10.3

COB(OC(F)(F)F)c1ncc(C)cc1O:

- 1: C1-O2-B3-O4 -179°; O2-B3-O4-C5 0°; B3-O4-C5-F6 62°; O2-B3-C9-N10 4°; C14-C15-O16-H25 179°; hydrogen bond O16-H···O4 1.85 Å | 0.0
- 2: C1-O2-B3-O4 -179°; O2-B3-O4-C5 1°; B3-O4-C5-F6 -61°; O2-B3-C9-N10 3°; C14-C15-O16-H25 179°; hydrogen bond O16-H···O4 1.85 Å | 0.0
- 3: C1-O2-B3-O4 0°; O2-B3-O4-C5 -176°; B3-O4-C5-F6 57°; O2-B3-C9-N10 -177°; C14-C15-O16-H25 179°; hydrogen bond O16-H···O2 1.80 Å | 2.3
- 4: C1-O2-B3-O4 179°; O2-B3-O4-C5 -1°; B3-O4-C5-F6 -60°; O2-B3-C9-N10 -3°; C14-C15-O16-H25 -178°; hydrogen bond O16-H···O4 1.83 Å | 2.3
- 5: C1-O2-B3-O4 165°; O2-B3-O4-C5 -8°; B3-O4-C5-F6 65°; O2-B3-C9-N10 133°; C14-C15-O16-H25 173° | 28.4